# Conformers (calculated, isolated molecules, atoms numbered as in the SMILES, hydrogens last, ±0.004 eV)

## CC(=O)c1cccc2c1C[C@@H]1OCCC[C@H](Cl)C[C@H]1C2

conformer	shape	energy above the lowest (eV)
1	C1-C2-C4-C5 22°	0.000
2	C1-C2-C4-C5 22°	0.002
3	C1-C2-C4-C5 23°	0.035

## CC(=O)c1cccc2c1CC[C@@H]([C@@H](O)CO)C2

conformer	shape	energy above the lowest (eV)
1	C1-C2-C4-C5 22°; C11-C12-C13-O14 172°; C12-C13-O14-H30 169°; C12-C13-C15-O16 -177°; C13-C15-O16-H33 170°; hydrogen bond O14-H···O16 2.17 Å	0.000
2	C1-C2-C4-C5 25°; C11-C12-C13-O14 60°; C12-C13-O14-H30 172°; C12-C13-C15-O16 179°; C13-C15-O16-H33 168°; hydrogen bond O14-H···O16 2.24 Å	0.013
3	C1-C2-C4-C5 23°; C11-C12-C13-O14 175°; C12-C13-O14-H30 78°; C12-C13-C15-O16 -63°; C13-C15-O16-H33 -166°; hydrogen bond O14-H···O16 2.27 Å	0.032
4	C1-C2-C4-C5 -23°; C11-C12-C13-O14 -177°; C12-C13-O14-H30 75°; C12-C13-C15-O16 -61°; C13-C15-O16-H33 -166°	0.033
5	C1-C2-C4-C5 23°; C11-C12-C13-O14 57°; C12-C13-O14-H30 58°; C12-C13-C15-O16 176°; C13-C15-O16-H33 42°; hydrogen bond O16-H···O14 2.27 Å	0.072

## CC(=O)c1cccc2c1CC[C@@H]([C@H](O)CO)C2

conformer	shape	energy above the lowest (eV)
1	C1-C2-C4-C5 24°; C11-C12-C13-O14 -60°; C12-C13-O14-H30 -169°; C12-C13-C15-O16 176°; C13-C15-O16-H33 -169°; hydrogen bond O14-H···O16 2.18 Å	0.000
2	C1-C2-C4-C5 22°; C11-C12-C13-O14 -63°; C12-C13-O14-H30 73°; C12-C13-C15-O16 179°; C13-C15-O16-H33 -48°; hydrogen bond O16-H···O14 2.21 Å	0.002
3	C1-C2-C4-C5 22°; C11-C12-C13-O14 -67°; C12-C13-O14-H30 48°; C12-C13-C15-O16 56°; C13-C15-O16-H33 55°	0.006
4	C1-C2-C4-C5 22°; C11-C12-C13-O14 -178°; C12-C13-O14-H30 70°; C12-C13-C15-O16 -176°; C13-C15-O16-H33 -51°	0.037
5	C1-C2-C4-C5 24°; C11-C12-C13-O14 -63°; C12-C13-O14-H30 162°; C12-C13-C15-O16 173°; C13-C15-O16-H33 -79°	0.039

## CC(=O)c1cccc2c1CCCC2

conformer	shape	energy above the lowest (eV)
1	C1-C2-C4-C5 -23°	0.000
2	C1-C2-C4-C5 136°	0.081
3	C1-C2-C4-C5 -137°	0.172